Computed positions (Å) and forces (kJ/mol/Å, ±0.9), distorted molecules. Atoms in the order of the SMILES, hydrogens last

**COC(=O)[C@@H](O)/C=C/C(=O)C(=O)O**

Energy above the relaxed shape: 97.1 kJ/mol

atom,x (Å),y (Å),z (Å),Fx (kJ/mol/Å),Fy (kJ/mol/Å),Fz (kJ/mol/Å)
C1,-2.151,-2.253,-1.708,-32.7,-125.5,337.5
O2,-1.345,-1.068,-1.592,-20.0,-44.5,5.9
C3,-1.860,-0.118,-0.824,-5.4,11.9,6.3
O4,-2.924,-0.174,-0.262,0.3,2.2,-0.2
C5,-0.945,1.095,-0.715,2.3,-0.8,-2.3
O6,-1.583,2.098,0.014,-0.2,1.7,0.6
C7,0.370,0.679,-0.119,-0.9,0.5,0.7
C8,0.824,1.202,1.027,1.3,0.9,0.8
C9,2.090,0.855,1.664,0.9,-2.0,0.7
O10,2.458,1.393,2.695,-0.3,0.6,-0.3
C11,3.045,-0.218,1.088,-1.0,-1.8,-5.3
O12,2.845,-0.864,0.097,0.8,2.4,3.6
O13,4.136,-0.346,1.835,-0.7,1.3,1.9
H14,-2.364,-2.817,-0.433,63.4,173.2,-401.1
H15,-1.582,-2.927,-2.337,2.4,-10.7,22.9
H16,-3.106,-2.010,-2.163,-9.1,-6.1,28.7
H17,-0.753,1.438,-1.738,0.0,-0.6,0.2
H18,-2.426,1.728,0.306,-1.2,-0.8,0.8
H19,0.939,-0.062,-0.660,0.4,-0.3,0.3
H20,0.247,1.952,1.550,-0.6,-0.4,-0.3
H21,4.032,0.287,2.569,0.3,-1.1,-1.2

**C=C[C@@H](C[C@H](C=C)c1ccc(C#N)cc1)SC**

Energy above the relaxed shape: 123.0 kJ/mol

atom,x (Å),y (Å),z (Å),Fx (kJ/mol/Å),Fy (kJ/mol/Å),Fz (kJ/mol/Å)
C1,2.054,0.196,-2.801,558.1,-166.7,-863.2
C2,2.477,0.312,-1.647,37.6,86.7,653.6
C3,1.435,0.552,-0.605,10.2,10.0,94.2
C4,1.535,-0.477,0.521,-8.1,5.8,3.8
C5,0.449,-0.349,1.593,0.1,-5.0,-0.5
C6,0.554,-1.398,2.667,-1.2,1.9,0.3
C7,1.456,-2.376,2.734,-0.6,-2.0,2.5
C8,-0.929,-0.377,0.964,1.7,4.4,0.7
C9,-1.695,0.785,0.874,0.0,-2.8,-0.8
C10,-2.938,0.771,0.254,-1.7,0.6,0.0
C11,-3.427,-0.419,-0.287,6.2,-0.8,1.9
C12,-4.706,-0.440,-0.933,-8.5,-0.3,-3.6
N13,-5.740,-0.456,-1.456,5.2,0.2,2.2
C14,-2.671,-1.591,-0.198,-1.5,3.3,0.8
C15,-1.434,-1.563,0.427,-1.8,-2.9,-1.2
S16,1.632,2.224,0.099,-2.6,1.4,4.5
C17,1.162,3.195,-1.341,2.8,-3.1,0.4
H18,1.195,0.199,-3.316,-331.5,18.6,-75.0
H19,3.000,-0.005,-3.664,-261.5,52.5,215.3
H20,3.502,0.283,-1.293,-5.8,-4.2,-35.1
H21,0.443,0.506,-1.060,2.1,0.2,0.8
H22,1.475,-1.467,0.062,-0.2,-1.4,-0.7
H23,2.518,-0.399,0.991,0.6,0.2,0.9
H24,0.558,0.626,2.074,0.0,1.4,0.9
H25,-0.198,-1.327,3.447,0.2,-0.5,0.3
H26,2.229,-2.502,1.990,0.9,-0.3,-1.5
H27,1.444,-3.080,3.553,0.3,1.0,-0.5
H28,-1.306,1.708,1.280,0.6,0.8,0.2
H29,-3.530,1.672,0.186,0.6,-0.9,-0.1
H30,-3.059,-2.509,-0.614,0.0,-1.4,-0.4
H31,-0.853,-2.473,0.506,0.1,-0.1,-0.2
H32,0.125,3.003,-1.607,-2.0,0.0,-0.4
H33,1.810,2.967,-2.185,-0.3,1.6,-0.3
H34,1.276,4.240,-1.070,-0.1,1.9,0.0

**N#C[C@@H]1CC[C@@H]1CO**

Energy above the relaxed shape: 217.4 kJ/mol

atom,x (Å),y (Å),z (Å),Fx (kJ/mol/Å),Fy (kJ/mol/Å),Fz (kJ/mol/Å)
N1,-0.719,2.375,-1.593,-1185.8,1213.3,-930.6
C2,-0.088,1.732,-1.075,1292.1,-1358.7,956.0
C3,0.820,0.612,-0.501,-109.6,394.1,-56.6
C4,0.730,-0.737,-1.159,385.4,-62.5,221.6
C5,0.669,-1.245,0.349,123.1,-672.4,-211.1
C6,0.339,0.047,0.860,-56.3,251.9,24.0
C7,-1.147,0.260,1.173,86.9,-65.9,59.3
O8,-1.981,-0.257,0.168,-69.3,266.3,-264.4
H9,1.832,1.081,-0.486,-65.5,-68.7,15.8
H10,1.667,-1.048,-1.691,-110.5,28.6,19.9
H11,-0.125,-0.947,-1.650,-255.1,-45.1,-168.3
H12,-0.069,-2.170,0.422,125.7,196.6,39.1
H13,1.721,-1.668,0.597,-169.8,83.6,0.8
H14,0.969,0.411,1.642,5.5,16.5,87.7
H15,-1.376,-0.311,2.100,6.6,49.3,-47.7
H16,-1.287,1.318,1.321,-36.6,37.3,25.4
H17,-2.105,0.521,-0.544,33.2,-264.3,228.8

**N#CC[C@@H]1C=CCC[C@@H]1C1CC1**

Energy above the relaxed shape: 788.1 kJ/mol

atom,x (Å),y (Å),z (Å),Fx (kJ/mol/Å),Fy (kJ/mol/Å),Fz (kJ/mol/Å)
N1,2.949,-0.555,2.552,74.5,-155.5,243.4
C2,2.668,-0.095,1.557,-99.8,272.6,-276.7
C3,2.247,0.701,0.386,-666.3,-302.1,193.4
C4,1.255,-0.269,-0.538,224.6,-15.5,-41.5
C5,0.901,0.314,-2.026,1699.5,274.2,946.4
C6,-0.154,0.202,-2.484,-1535.5,-126.1,-692.2
C7,-1.447,-0.601,-1.847,1101.7,-180.4,-273.1
C8,-0.840,-1.314,-0.783,-321.0,-514.0,485.4
C9,0.044,-0.551,0.315,-188.0,-124.7,-349.9
C10,-0.751,0.725,0.831,214.7,-841.8,105.8
C11,-0.537,0.794,2.221,-138.6,1076.2,120.2
C12,-1.840,0.327,1.907,-271.9,-6.7,-247.5
H13,2.944,0.951,-0.190,612.3,175.0,-415.7
H14,1.679,1.639,0.565,26.3,-82.1,69.3
H15,1.825,-1.309,-0.768,-102.1,225.5,78.1
H16,1.868,1.008,-2.343,-265.3,-181.0,6.4
H17,-0.334,0.713,-3.419,-39.8,-7.1,-37.2
H18,-1.824,-1.107,-2.608,-131.2,-287.2,-304.7
H19,-2.061,0.030,-1.672,-729.1,775.0,292.5
H20,-0.484,-2.355,-1.115,46.3,172.4,30.1
H21,-1.846,-1.769,-0.200,219.9,101.1,-66.1
H22,0.338,-1.334,1.017,-40.8,54.4,57.6
H23,-0.913,1.237,0.000,-82.0,352.3,-229.8
H24,-0.461,2.084,2.473,-43.3,-333.9,5.2
H25,0.087,0.399,2.871,298.9,-248.3,199.8
H26,-2.790,0.944,1.628,180.9,-104.1,151.4
H27,-1.948,-0.737,2.130,-44.9,31.9,-50.6

**C#CCCNC(=O)CN**

Energy above the relaxed shape: 597.1 kJ/mol

atom,x (Å),y (Å),z (Å),Fx (kJ/mol/Å),Fy (kJ/mol/Å),Fz (kJ/mol/Å)
C1,-1.911,-2.300,1.008,83.4,-1099.3,1031.1
C2,-1.975,-1.581,0.152,-90.7,890.0,-675.6
C3,-2.120,-0.369,-0.650,-306.8,190.8,120.3
C4,-1.433,1.080,-0.191,-536.5,-636.3,730.0
N5,-0.199,0.854,0.215,1170.8,-216.7,192.5
C6,0.875,0.845,-0.777,-290.1,45.9,-171.0
O7,0.555,1.194,-1.974,182.9,-123.1,369.6
C8,2.414,0.439,-0.285,-408.0,966.0,-712.1
N9,2.505,-0.107,0.851,-129.4,38.2,530.4
H10,-1.877,-3.255,1.734,-5.8,299.5,-208.7
H11,-3.317,-0.114,-0.769,296.8,-87.9,-33.2
H12,-1.572,-0.631,-1.479,41.9,7.8,-283.4
H13,-1.590,1.671,-0.925,-46.5,407.2,-466.5
H14,-2.004,1.365,0.796,42.5,-3.7,-203.7
H15,0.406,0.304,1.201,-328.8,216.1,-333.6
H16,2.826,0.093,-1.182,99.3,-75.2,-117.9
H17,2.642,1.684,-0.209,24.3,-312.3,-26.7
H18,2.272,-0.992,0.820,-100.0,-541.5,44.4
H19,3.317,0.075,1.285,300.5,34.5,214.0

**CC(=O)NC[C@@H](C)OC(=O)Cc1ccc(Cl)cc1**

Energy above the relaxed shape: 53.0 kJ/mol

atom,x (Å),y (Å),z (Å),Fx (kJ/mol/Å),Fy (kJ/mol/Å),Fz (kJ/mol/Å)
C1,0.682,3.076,0.654,1.8,-2.3,-2.2
C2,-0.611,2.577,0.060,0.2,-5.6,1.7
O3,-1.401,3.323,-0.492,-1.7,2.6,-1.6
N4,-0.832,1.240,0.177,0.9,4.4,0.3
C5,-2.025,0.611,-0.339,0.4,-2.3,1.7
C6,-1.813,-0.066,-1.687,-0.8,-0.2,0.5
C7,-1.390,0.880,-2.782,0.9,-0.3,-0.6
O8,-0.738,-1.030,-1.552,3.6,-5.5,2.3
C9,-1.013,-2.151,-0.872,-23.1,-3.6,-17.0
O10,-2.115,-2.495,-0.531,3.0,2.4,1.2
C11,0.270,-2.867,-0.512,-133.1,-130.5,-56.2
C12,0.895,-2.097,0.533,552.3,392.0,-203.5
C13,2.072,-1.209,0.111,-192.2,-128.0,109.9
C14,2.678,-0.346,1.015,-25.7,-50.2,-75.6
C15,2.199,-0.285,2.317,-52.4,-23.2,59.9
Cl16,2.930,0.809,3.442,0.7,-1.2,-2.7
C17,1.136,-1.081,2.727,68.5,61.1,3.7
C18,0.545,-1.943,1.811,-175.8,-100.6,150.7
H19,0.463,3.935,1.281,-0.3,2.3,1.6
H20,1.327,3.412,-0.156,-0.6,-0.2,0.8
H21,1.207,2.323,1.239,-0.9,0.3,-0.5
H22,-0.127,0.669,0.611,1.5,-1.4,0.0
H23,-2.780,1.386,-0.451,-1.7,2.1,-0.2
H24,-2.383,-0.124,0.381,0.7,0.6,-1.0
H25,-2.722,-0.606,-1.952,0.2,0.0,-0.1
H26,-0.468,1.389,-2.510,-0.3,-0.7,-0.6
H27,-1.233,0.335,-3.711,-0.3,1.0,1.0
H28,-2.159,1.634,-2.933,-0.2,0.2,-0.2
H29,0.876,-2.999,-1.407,14.3,13.3,20.1
H30,0.009,-3.839,-0.102,-20.7,-20.7,-27.2
H31,2.426,-1.244,-0.911,-7.5,-8.3,-0.6
H32,3.505,0.280,0.716,2.1,0.6,-3.3
H33,0.779,-1.019,3.744,-1.5,-3.2,-4.6
H34,-0.293,-2.555,2.120,-12.3,5.3,42.2